Torsional energies of C[C@@H](F)C1CCC1 (computed, gas phase, the rest relaxed at each angle, atoms numbered as in the SMILES, hydrogens last, ±0.4 kJ/mol)

{"c1_c2_c4_c5_angle_degrees": 0, "energy_kj_per_mol": 20.4}
{"c1_c2_c4_c5_angle_degrees": 30, "energy_kj_per_mol": 10.6}
{"c1_c2_c4_c5_angle_degrees": 60, "energy_kj_per_mol": 6.3}
{"c1_c2_c4_c5_angle_degrees": 90, "energy_kj_per_mol": 10.9}
{"c1_c2_c4_c5_angle_degrees": 120, "energy_kj_per_mol": 17.3}
{"c1_c2_c4_c5_angle_degrees": 150, "energy_kj_per_mol": 6.3}
{"c1_c2_c4_c5_angle_degrees": 180, "energy_kj_per_mol": 1.0}
{"c1_c2_c4_c5_angle_degrees": 210, "energy_kj_per_mol": 10.6}
{"c1_c2_c4_c5_angle_degrees": 240, "energy_kj_per_mol": 17.1}
{"c1_c2_c4_c5_angle_degrees": 270, "energy_kj_per_mol": 5.9}
{"c1_c2_c4_c5_angle_degrees": 300, "energy_kj_per_mol": 0.0}
{"c1_c2_c4_c5_angle_degrees": 330, "energy_kj_per_mol": 11.8}